Tautomers (calculated, isolated molecules, 298.15 K, ±1 kcal/mol)

| tautomer A | tautomer B | ΔH (A to B) (kcal/mol) | ΔG (A to B) (kcal/mol) |
| --- | --- | --- | --- |
| O=C(NC12NCCCC1CN2)c1ccnc(Oc2ccon2)c1 | OC(=NC12NCCCC1CN2)c1ccnc(Oc2ccon2)c1 | 6.4 | 7.1 |